Calculated reaction thermochemistry (gas phase, 298.15 K, from a machine-learned potential, ±0.6 kcal/mol)

{"reaction": "O=[N+]([O-])c1nc(CO)cs1 ⇌ O=Cc1csc([N+](=O)[O-])n1 + [H][H] (hydrogen)", "heat_of_reaction_kcal_per_mol": 17.5, "delta_g_kcal_per_mol": 9.2}
{"reaction": "O=[N+]([O-])c1nc(CO)cs1 + C (methane) ⇌ CO (methanol) + Cc1csc([N+](=O)[O-])n1", "heat_of_reaction_kcal_per_mol": 4.1, "delta_g_kcal_per_mol": 2.2}
{"reaction": "O=[N+]([O-])c1nccs1 + O[N+](=O)[O-] (nitric acid) ⇌ O=[N+]([O-])c1cnc([N+](=O)[O-])s1 + O (water)", "heat_of_reaction_kcal_per_mol": -20.9, "delta_g_kcal_per_mol": -19.7}
{"reaction": "O=[N+]([O-])c1nccs1 + O[N+](=O)[O-] (nitric acid) ⇌ O=[N+]([O-])c1csc([N+](=O)[O-])n1 + O (water)", "heat_of_reaction_kcal_per_mol": -23.1, "delta_g_kcal_per_mol": -21.9}
{"reaction": "OCc1csc(-c2ccccc2)n1 + O[N+](=O)[O-] (nitric acid) ⇌ O=[N+]([O-])c1ccccc1-c1nc(CO)cs1 + O (water)", "heat_of_reaction_kcal_per_mol": -23.9, "delta_g_kcal_per_mol": -22.4}
{"reaction": "OCc1csc(-c2ccccc2)n1 + O[N+](=O)[O-] (nitric acid) ⇌ O=[N+]([O-])c1sc(-c2ccccc2)nc1CO + O (water)", "heat_of_reaction_kcal_per_mol": -24.7, "delta_g_kcal_per_mol": -22.7}
{"reaction": "OCc1csc(Cl)n1 + C (methane) ⇌ CO (methanol) + Cc1csc(Cl)n1", "heat_of_reaction_kcal_per_mol": 4.5, "delta_g_kcal_per_mol": 2.5}
{"reaction": "OCc1csc(Cl)n1 + ClCl (chlorine) ⇌ OC(Cl)c1csc(Cl)n1 + Cl (hydrogen chloride)", "heat_of_reaction_kcal_per_mol": -32.4, "delta_g_kcal_per_mol": -31.5}
{"reaction": "OCc1csc(S)n1 + ClCl (chlorine) ⇌ OCc1nc(S)sc1Cl + Cl (hydrogen chloride)", "heat_of_reaction_kcal_per_mol": -24.2, "delta_g_kcal_per_mol": -23.8}
{"reaction": "OCc1csc(S)n1 + ClCl (chlorine) ⇌ OC(Cl)c1csc(S)n1 + Cl (hydrogen chloride)", "heat_of_reaction_kcal_per_mol": -32.7, "delta_g_kcal_per_mol": -31.8}
{"reaction": "OCc1cscn1 + ClCl (chlorine) ⇌ OC(Cl)c1cscn1 + Cl (hydrogen chloride)", "heat_of_reaction_kcal_per_mol": -32.9, "delta_g_kcal_per_mol": -32.1}
{"reaction": "OCc1cscn1 ⇌ O=Cc1cscn1 + [H][H] (hydrogen)", "heat_of_reaction_kcal_per_mol": 16.3, "delta_g_kcal_per_mol": 7.9}
{"reaction": "OCc1nc(-c2ccccc2)cs1 + ClCl (chlorine) ⇌ OCc1nc(-c2ccc(Cl)cc2)cs1 + Cl (hydrogen chloride)", "heat_of_reaction_kcal_per_mol": -29.3, "delta_g_kcal_per_mol": -28.9}
{"reaction": "OCc1nc(-c2ccccc2)cs1 + C (methane) ⇌ CO (methanol) + Cc1nc(-c2ccccc2)cs1", "heat_of_reaction_kcal_per_mol": 4.6, "delta_g_kcal_per_mol": 2.1}
{"reaction": "OCc1nc(Br)cs1 ⇌ O=Cc1nc(Br)cs1 + [H][H] (hydrogen)", "heat_of_reaction_kcal_per_mol": 16.9, "delta_g_kcal_per_mol": 8.6}
{"reaction": "OCc1nc(Br)cs1 + ClCl (chlorine) ⇌ OC(Cl)c1nc(Br)cs1 + Cl (hydrogen chloride)", "heat_of_reaction_kcal_per_mol": -31.8, "delta_g_kcal_per_mol": -30.7}
{"reaction": "OCc1nc(C(F)(F)F)cs1 ⇌ O=Cc1nc(C(F)(F)F)cs1 + [H][H] (hydrogen)", "heat_of_reaction_kcal_per_mol": 17.3, "delta_g_kcal_per_mol": 9.0}
{"reaction": "OCc1nc(C(F)(F)F)cs1 + C (methane) ⇌ CO (methanol) + Cc1nc(C(F)(F)F)cs1", "heat_of_reaction_kcal_per_mol": 3.9, "delta_g_kcal_per_mol": 1.4}
{"reaction": "OCc1nc(O)cs1 + C (methane) ⇌ CO (methanol) + Cc1nc(O)cs1", "heat_of_reaction_kcal_per_mol": 4.2, "delta_g_kcal_per_mol": 1.8}
{"reaction": "OCc1nc(O)cs1 + O[N+](=O)[O-] (nitric acid) ⇌ O=[N+]([O-])c1sc(CO)nc1O + O (water)", "heat_of_reaction_kcal_per_mol": -28.9, "delta_g_kcal_per_mol": -27.2}
{"reaction": "OCc1nc(S)cs1 ⇌ O=Cc1nc(S)cs1 + [H][H] (hydrogen)", "heat_of_reaction_kcal_per_mol": 16.6, "delta_g_kcal_per_mol": 8.6}
{"reaction": "OCc1nc(S)cs1 + ClCl (chlorine) ⇌ OCc1nc(S)c(Cl)s1 + Cl (hydrogen chloride)", "heat_of_reaction_kcal_per_mol": -24.9, "delta_g_kcal_per_mol": -23.7}
{"reaction": "OCc1nccs1 + ClCl (chlorine) ⇌ OCc1nc(Cl)cs1 + Cl (hydrogen chloride)", "heat_of_reaction_kcal_per_mol": -27.2, "delta_g_kcal_per_mol": -26.8}
{"reaction": "OCc1nccs1 + ClCl (chlorine) ⇌ OCc1ncc(Cl)s1 + Cl (hydrogen chloride)", "heat_of_reaction_kcal_per_mol": -24.0, "delta_g_kcal_per_mol": -23.6}